Enthalpies of homolysis (computed, gas phase, 298.15 K, ±2 kJ/mol):

C[Si](C)(C)c1ccc([SiH3])[nH]1

bond,radicals formed,enthalpy of homolysis (kJ/mol)
C-Si,[CH3] + C[Si](C)c1ccc([SiH3])[nH]1,381.8
C-Si,C[Si](C)C + [SiH3]c1cc[c][nH]1,471.1
C-Si,C[Si](C)(C)c1cc[c][nH]1 + [SiH3],447.1
C-H,[CH2][Si](C)(C)c1ccc([SiH3])[nH]1 + [H],422.3
C-H,C[Si](C)(C)c1[c]cc([SiH3])[nH]1 + [H],494.7
C-H,C[Si](C)(C)c1c[c]c([SiH3])[nH]1 + [H],495.0
Si-H,C[Si](C)(C)c1ccc([SiH2])[nH]1 + [H],374.6
N-H,C[Si](C)(C)C1=CC=C([SiH3])[N]1 + [H],412.2

Cc1ccc(-c2ccc(N)[nH]2)cc1

bond,radicals formed,enthalpy of homolysis (kJ/mol)
C-C,[CH3] + Nc1ccc(-c2cc[c]cc2)[nH]1,432.0
C-C,Cc1cc[c]cc1 + Nc1cc[c][nH]1,528.7
C-N,Cc1ccc(-c2cc[c][nH]2)cc1 + [NH2],453.8
C-H,[CH2]c1ccc(-c2ccc(N)[nH]2)cc1 + [H],365.9
C-H,Cc1[c]cc(-c2ccc(N)[nH]2)cc1 + [H],469.2
C-H,Cc1c[c]c(-c2ccc(N)[nH]2)cc1 + [H],465.6
C-H,Cc1ccc(-c2[c]cc(N)[nH]2)cc1 + [H],495.9
C-H,Cc1ccc(-c2c[c]c(N)[nH]2)cc1 + [H],499.2
N-H,Cc1ccc(-c2ccc([NH])[nH]2)cc1 + [H],316.3
N-H,Cc1ccc(C2=CC=C(N)[N]2)cc1 + [H],308.4